Electron affinities of radicals, computed (isolated molecules, 298.15 K, machine-learned potential, ±2 kJ/mol)

radical	anion	electron affinity (kJ/mol)
CNC1=C[N]N=C1	CNc1cn[n-]c1	201.4
[CH2]S(=O)(=O)CC(=O)c1cccc(C=O)c1	[CH2-]S(=O)(=O)CC(=O)c1cccc(C=O)c1	268.7
CC=NCB([O])O	CC=NCB([O-])O	282.6
[CH2]S(=O)(=O)C(=O)C(=O)C(=O)O	[CH2-]S(=O)(=O)C(=O)C(=O)C(=O)O	326.1
CS(=O)(=O)[CH]C(=O)c1cccc(C=O)c1	CS(=O)(=O)[CH-]C(=O)c1cccc(C=O)c1	334.1